Computed effects of one substituent (gas phase, 298.15 K, from a machine-learned potential, ±2 kJ/mol)

Bond dissociation enthalpy

substituent: molecule | product | bond dissociation enthalpy (kJ/mol)
4-(trifluoromethyl)phenyl: FC(F)(F)OCOCc1ccc(C(F)(F)F)cc1 | FC(F)(F)O[CH]OCc1ccc(C(F)(F)F)cc1 + [H] | 412.5
H: COCOC(F)(F)F | CO[CH]OC(F)(F)F + [H] | 412.8
methyl: CCOCOC(F)(F)F | CCO[CH]OC(F)(F)F + [H] | 413.0
cyclopropyl: FC(F)(F)OCOCC1CC1 | FC(F)(F)O[CH]OCC1CC1 + [H] | 413.7
4-methylphenyl: Cc1ccc(COCOC(F)(F)F)cc1 | Cc1ccc(CO[CH]OC(F)(F)F)cc1 + [H] | 415.1
2-hydroxyethyl: OCCCOCOC(F)(F)F | OCCCO[CH]OC(F)(F)F + [H] | 418.9
methylthio: CSCOCOC(F)(F)F | CSCO[CH]OC(F)(F)F + [H] | 420.7

substituent: molecule | product | bond dissociation enthalpy (kJ/mol)
carbamoyl: CSCC(=O)N(C)CC(N)=O | CS[CH]C(=O)N(C)CC(N)=O + [H] | 363.0
bromo: CSCC(=O)N(C)CBr | CS[CH]C(=O)N(C)CBr + [H] | 365.1
cyano: CSCC(=O)N(C)CC#N | CS[CH]C(=O)N(C)CC#N + [H] | 365.6
trifluoromethyl: CSCC(=O)N(C)CC(F)(F)F | CS[CH]C(=O)N(C)CC(F)(F)F + [H] | 365.7
ethynyl: C#CCN(C)C(=O)CSC | C#CCN(C)C(=O)[CH]SC + [H] | 367.7
methyl: CCN(C)C(=O)CSC | CCN(C)C(=O)[CH]SC + [H] | 367.9
H: CSCC(=O)N(C)C | CS[CH]C(=O)N(C)C + [H] | 368.1
cyclopropyl: CSCC(=O)N(C)CC1CC1 | CS[CH]C(=O)N(C)CC1CC1 + [H] | 369.7
vinyl: C=CCN(C)C(=O)CSC | C=CCN(C)C(=O)[CH]SC + [H] | 372.1
methoxy: COCN(C)C(=O)CSC | COCN(C)C(=O)[CH]SC + [H] | 373.4
mercapto: CSCC(=O)N(C)CS | CS[CH]C(=O)N(C)CS + [H] | 375.5
hydroxymethyl: CSCC(=O)N(C)CCO | CS[CH]C(=O)N(C)CCO + [H] | 383.9

Proton affinity

substituent: molecule | product | proton affinity (kJ/mol)
cyano: CC(=O)NCNC(=O)C(N)C#N | CC(=O)NCNC(=[OH+])C(N)C#N | 915.3
chloro: CC(=O)NCNC(=O)C(N)Cl | CC(=O)NCNC(=[OH+])C(N)Cl | 920.4
bromo: CC(=O)NCNC(=O)C(N)Br | CC(=O)NCNC(=[OH+])C(N)Br | 923.5
formyl: CC(=O)NCNC(=O)C(N)C=O | CC(=O)NCNC(=[OH+])C(N)C=O | 926.5
hydroxy: CC(=O)NCNC(=O)C(N)O | CC(=O)NCNC(=[OH+])C(N)O | 927.8
methoxy: COC(N)C(=O)NCNC(C)=O | COC(N)C(=[OH+])NCNC(C)=O | 943.6
carbamoyl: CC(=O)NCNC(=O)C(N)C(N)=O | CC(=O)NCNC(=[OH+])C(N)C(N)=O | 944.3
dimethylamino: CC(=O)NCNC(=O)C(N)N(C)C | CC(=O)NCNC(=[OH+])C(N)N(C)C | 945.6
acetamido: CC(=O)NCNC(=O)C(N)NC(C)=O | CC(=O)NCNC(=[OH+])C(N)NC(C)=O | 952.2
cyclopropyl: CC(=O)NCNC(=O)C(N)C1CC1 | CC(=O)NCNC(=[OH+])C(N)C1CC1 | 957.5
tert-butyl: CC(=O)NCNC(=O)C(N)C(C)(C)C | CC(=O)NCNC(=[OH+])C(N)C(C)(C)C | 961.5
ethyl: CCC(N)C(=O)NCNC(C)=O | CCC(N)C(=[OH+])NCNC(C)=O | 964.8